## Computed acidities (gas phase, 298.15 K, ±0.5 kcal/mol)

### O=C(O)CC(=O)C1CCC1

ion formed: atom | deprotonation enthalpy (kcal/mol)
O=C(O)[CH-]C(=O)C1CCC1: C | 329.2
O=C([O-])CC(=O)C1CCC1: O | 335.8

### O=C(O)CC(=O)CF

O=C(O)[CH-]C(=O)CF: C | 325.3
O=C([O-])CC(=O)CF: O | 332.3

### O=C(O)CC(=O)Cc1ccc(C(F)(F)F)cc1

O=C(O)CC(=O)[CH-]c1ccc(C(F)(F)F)cc1: C | 320.7
O=C(O)[CH-]C(=O)Cc1ccc(C(F)(F)F)cc1: C | 323.3
O=C([O-])CC(=O)Cc1ccc(C(F)(F)F)cc1: O | 328.1

### O=C(O)CC(=O)F

O=C(O)[CH-]C(=O)F: C | 324.5
O=C([O-])CC(=O)F: O | 330.2

### O=C(O)CC(=O)Oc1ccccc1

O=C(O)[CH-]C(=O)Oc1ccccc1: C | 329.5
O=C([O-])CC(=O)Oc1ccccc1: O | 332.0

### O=C(O)CC(=O)c1cccs1

O=C(O)[CH-]C(=O)c1cccs1: C | 326.2
O=C([O-])CC(=O)c1cccs1: O | 334.1

### O=C(O)CCC(=O)C(=O)O

O=C(O)C[CH-]C(=O)C(=O)O: C | 321.1
O=C([O-])CCC(=O)C(=O)O: O | 321.6
O=C(O)CCC(=O)C(=O)[O-]: O | 325.4
O=C(O)[CH-]CC(=O)C(=O)O: C | 354.5

### O=C(O)C[SiH3]

O=C([O-])C[SiH3]: O | 338.7
O=C(O)[CH-][SiH3]: C | 353.6

### O=C(S)CBr

O=C([S-])CBr: S | 325.4
O=C(S)[CH-]Br: C | 349.0

### O=C(S)CC(F)F

O=C([S-])CC(F)F: S | 326.8
O=C(S)[CH-]C(F)F: C | 342.7

### O=C(S)CC1CO1

O=C([S-])CC1CO1: S | 331.5
O=C(S)[CH-]C1CO1: C | 349.4

### O=C(S)COc1ccccc1

O=C([S-])COc1ccccc1: S | 327.7
O=C(S)[CH-]Oc1ccccc1: C | 351.3